Binding of pairs of molecules (calculated, gas phase, best geometry found, against the relaxed molecules far apart, ±0.1 kcal/mol)

pair	binding energy (kcal/mol)	closest contact
S/C=C/C=N/Cl with C#C (acetylene)	3.7	N···H 2.36 Å
CSC (dimethyl sulfide) with CSSC (dimethyl disulfide)	4.2	H···H 2.63 Å
ClCCCl with CO (methanol)	4.7	H···O 2.48 Å
C=CCO (allyl alcohol) with Br (hydrogen bromide)	5.6	O···H 1.85 Å
C=CCC(=C)C with F (hydrogen fluoride)	5.7	C···H 2.13 Å
OCC/C=C/Br with N (ammonia)	6.2	H···N 1.94 Å
C/C=C/C(=O)O with N#Cc1ccccc1 (benzonitrile)	8.6	H···N 1.93 Å
NC(N)=[NH2+] (guanidinium) with Oc1ccccn1 (2-hydroxypyridine)	18.1	H···N 1.98 Å